## Effects of one substituent, computed (isolated molecules, 298.15 K, ±0.6 kcal/mol)

### Bond dissociation enthalpy

substituent: molecule | product | bond dissociation enthalpy (kcal/mol)
tert-butyl: CC(=O)c1ccccc1C(C)(C)C | CC(=O)c1ccc[c]c1C(C)(C)C + [H] | 110.1
methylthio: CSc1ccccc1C(C)=O | CSc1[c]cccc1C(C)=O + [H] | 110.7
benzyl: CC(=O)c1ccccc1Cc1ccccc1 | CC(=O)c1ccc[c]c1Cc1ccccc1 + [H] | 112.6
phenyl: CC(=O)c1ccccc1-c1ccccc1 | CC(=O)c1ccc[c]c1-c1ccccc1 + [H] | 112.9
cyano: CC(=O)c1ccccc1C#N | CC(=O)c1ccc[c]c1C#N + [H] | 114.5

### Deprotonation enthalpy

substituent: molecule | product | deprotonation enthalpy (kcal/mol)
trifluoromethyl: CC(C)COC(=O)C(O)C(F)(F)F | CC(C)COC(=O)C([O-])C(F)(F)F | 353.0
formyl: CC(C)COC(=O)C(O)C=O | CC(C)COC(=O)C([O-])C=O | 358.3
dimethylamino: CC(C)COC(=O)C(O)N(C)C | CC(C)COC(=O)C([O-])N(C)C | 361.9
benzyl: CC(C)COC(=O)C(O)Cc1ccccc1 | CC(C)COC(=O)C([O-])Cc1ccccc1 | 363.7
vinyl: C=CC(O)C(=O)OCC(C)C | C=CC([O-])C(=O)OCC(C)C | 364.6